Proton affinities (calculated, gas phase, 298.15 K, from a machine-learned potential, ±0.5 kcal/mol)

CS(=O)c1ccc(S)[nH]1:

| ion formed | atom | proton affinity (kcal/mol) |
| --- | --- | --- |
| CS(=[OH+])c1ccc(S)[nH]1 | O | 215.4 |
| CS(=O)c1ccc([SH2+])[nH]1 | S | 184.3 |

COc1ccc(Cc2cnsc2)cc1O[Si](C)(C)C:

| ion formed | atom | proton affinity (kcal/mol) |
| --- | --- | --- |
| COc1ccc(Cc2c[nH+]sc2)cc1O[Si](C)(C)C | N | 218.0 |
| COc1ccc(Cc2cnsc2)cc1[OH+][Si](C)(C)C | O | 206.2 |
| C[OH+]c1ccc(Cc2cnsc2)cc1O[Si](C)(C)C | O | 200.7 |

C#Cc1coc(S(C)(=O)=O)n1:

| ion formed | atom | proton affinity (kcal/mol) |
| --- | --- | --- |
| C#Cc1coc(S(C)(=O)=O)[nH+]1 | N | 204.9 |
| C#Cc1coc(S(C)(=O)=[OH+])n1 | O | 188.3 |

c1ccc(Cc2cocn2)cc1:

| ion formed | atom | proton affinity (kcal/mol) |
| --- | --- | --- |
| c1ccc(Cc2coc[nH+]2)cc1 | N | 217.4 |